## Conformers (calculated, gas phase, atoms numbered as in the SMILES, hydrogens last, ±0.004 eV)

### COc1cc(OC(C)=O)co1

conformer: shape | relative energy (eV)
1: C1-O2-C3-C4 1°; C4-C5-O6-C7 -180°; C5-O6-C7-C8 180° | 0.000
2: C1-O2-C3-C4 179°; C4-C5-O6-C7 180°; C5-O6-C7-C8 -180° | 0.048
3: C1-O2-C3-C4 0°; C4-C5-O6-C7 0°; C5-O6-C7-C8 180° | 0.074
4: C1-O2-C3-C4 -180°; C4-C5-O6-C7 0°; C5-O6-C7-C8 -180° | 0.147
5: C1-O2-C3-C4 -1°; C4-C5-O6-C7 -85°; C5-O6-C7-C8 -3° | 0.238

### CN(C)[C@]12C[C@H](CO)[C@H](NC=O)C[C@H]1C[C@](N)(O)CO2

1: C1-N2-C4-C5 169°; C5-C6-C7-O8 -84°; C6-C7-O8-H32 55°; C6-C9-N10-C11 121°; C9-N10-C11-O12 -3°; N2 on C4 axial; O20 on C4 equatorial; C7 on C6 axial; N10 on C9 equatorial; C15 on C14 axial; N2 on C4 equatorial; C5 on C4 axial; C13 on C14 equatorial; N17 on C16 equatorial; O18 on C16 axial; hydrogen bond O8-H···N2 1.85 Å | 0.000
2: C1-N2-C4-C5 -55°; C5-C6-C7-O8 -54°; C6-C7-O8-H32 -177°; C6-C9-N10-C11 169°; C9-N10-C11-O12 9°; hydrogen bond N10-H···O8 2.05 Å; hydrogen bond O18-H···N2 1.82 Å | 0.144
3: C1-N2-C4-C5 73°; C5-C6-C7-O8 60°; C6-C7-O8-H32 177°; C6-C9-N10-C11 96°; C9-N10-C11-O12 -4°; N2 on C4 equatorial; O20 on C4 axial; C7 on C6 equatorial; N10 on C9 axial; C15 on C14 equatorial; N2 on C4 axial; C5 on C4 equatorial; C13 on C14 axial; N17 on C16 axial; O18 on C16 equatorial | 0.245
4: C1-N2-C4-C5 74°; C5-C6-C7-O8 -174°; C6-C7-O8-H32 -170°; C6-C9-N10-C11 -76°; C9-N10-C11-O12 -4°; N2 on C4 equatorial; O20 on C4 axial; C7 on C6 equatorial; N10 on C9 axial; C15 on C14 equatorial; N2 on C4 axial; C5 on C4 equatorial; C13 on C14 axial; N17 on C16 axial; O18 on C16 equatorial | 0.301
5: C1-N2-C4-C5 175°; C5-C6-C7-O8 60°; C6-C7-O8-H32 66°; C6-C9-N10-C11 77°; C9-N10-C11-O12 -1°; N2 on C4 axial; O20 on C4 equatorial; C7 on C6 axial; N10 on C9 equatorial; C15 on C14 axial; N2 on C4 equatorial; C5 on C4 axial; C13 on C14 equatorial; N17 on C16 equatorial; O18 on C16 axial | 0.318

### CO/C(CCF)=N/C[Si](C)(C)C

1: C1-O2-C3-C4 -178°; O2-C3-C4-C5 74°; C3-C4-C5-F6 66°; C3-N7-C8-Si9 -99°; N7-C8-Si9-C10 65° | 0.000
2: C1-O2-C3-C4 178°; O2-C3-C4-C5 -88°; C3-C4-C5-F6 180°; C3-N7-C8-Si9 101°; N7-C8-Si9-C10 176° | 0.003
3: C1-O2-C3-C4 178°; O2-C3-C4-C5 -81°; C3-C4-C5-F6 -68°; C3-N7-C8-Si9 -128°; N7-C8-Si9-C10 55° | 0.006
4: C1-O2-C3-C4 180°; O2-C3-C4-C5 5°; C3-C4-C5-F6 179°; C3-N7-C8-Si9 -105°; N7-C8-Si9-C10 60° | 0.018

### CO/C(CCF)=N\C[Si](C)(C)C

1: C1-O2-C3-C4 4°; O2-C3-C4-C5 -164°; C3-C4-C5-F6 72°; C3-N7-C8-Si9 95°; N7-C8-Si9-C10 179° | 0.000
2: C1-O2-C3-C4 1°; O2-C3-C4-C5 -100°; C3-C4-C5-F6 66°; C3-N7-C8-Si9 -96°; N7-C8-Si9-C10 180° | 0.008
3: C1-O2-C3-C4 -24°; O2-C3-C4-C5 -78°; C3-C4-C5-F6 176°; C3-N7-C8-Si9 -93°; N7-C8-Si9-C10 178° | 0.023
4: C1-O2-C3-C4 -1°; O2-C3-C4-C5 180°; C3-C4-C5-F6 -180°; C3-N7-C8-Si9 180°; N7-C8-Si9-C10 60° | 0.048

### CS(=O)(=O)[C@H]1COC(=O)[C@H]1CCO

1: C1-S2-C5-C6 -63°; C8-C10-C11-C12 -66°; C10-C11-C12-O13 86°; C11-C12-O13-H25 -56°; hydrogen bond O13-H···O9 1.90 Å | 0.000
2: C1-S2-C5-C6 163°; C8-C10-C11-C12 -142°; C10-C11-C12-O13 -58°; C11-C12-O13-H25 -54°; hydrogen bond O13-H···O4 2.02 Å | 0.020
3: C1-S2-C5-C6 65°; C8-C10-C11-C12 38°; C10-C11-C12-O13 55°; C11-C12-O13-H25 52°; hydrogen bond O13-H···O3 1.95 Å | 0.026
4: C1-S2-C5-C6 -60°; C8-C10-C11-C12 -169°; C10-C11-C12-O13 -173°; C11-C12-O13-H25 74° | 0.034
5: C1-S2-C5-C6 167°; C8-C10-C11-C12 -65°; C10-C11-C12-O13 87°; C11-C12-O13-H25 -56°; hydrogen bond O13-H···O9 1.87 Å | 0.068

### CC(=O)OC/C=C/CCc1ccccc1

1: C1-C2-O4-C5 -175°; C2-O4-C5-C6 85°; O4-C5-C6-C7 -116°; C6-C7-C8-C9 -113°; C7-C8-C9-C10 64° | 0.000
2: C1-C2-O4-C5 175°; C2-O4-C5-C6 -76°; O4-C5-C6-C7 -107°; C6-C7-C8-C9 -108°; C7-C8-C9-C10 63° | 0.045
3: C1-C2-O4-C5 179°; C2-O4-C5-C6 -175°; O4-C5-C6-C7 -120°; C6-C7-C8-C9 -118°; C7-C8-C9-C10 -63° | 0.090
4: C1-C2-O4-C5 -179°; C2-O4-C5-C6 -177°; O4-C5-C6-C7 -123°; C6-C7-C8-C9 -119°; C7-C8-C9-C10 179° | 0.096